**Enthalpies of isomers of C7H11NO, computed (gas phase, 298.15 K, machine-learned potential, ±0.19 kcal/mol)**

| isomer | enthalpy above the lowest of these (kcal/mol) |
| --- | --- |
| CC(=O)/C(=C\N)C1CC1 | 0.0 |
| CC(=O)/C(=C/N)C1CC1 | 3.8 |